Conformers of NNc1cnn(Cc2ccc3nnccc3c2)n1, computed (gas phase, atoms numbered as in the SMILES, hydrogens last, machine-learned potential, ±0.1 kcal/mol)

| conformer | shape | ΔE (kcal/mol) |
| --- | --- | --- |
| 1 | H19-N1-N2-C3 -86°; N1-N2-C3-C4 -167°; N5-N6-C7-C8 82°; N6-C7-C8-C9 73° | 0.00 |
| 2 | H19-N1-N2-C3 86°; N1-N2-C3-C4 164°; N5-N6-C7-C8 -87°; N6-C7-C8-C9 -104° | 0.23 |
| 3 | H19-N1-N2-C3 32°; N1-N2-C3-C4 33°; N5-N6-C7-C8 -91°; N6-C7-C8-C9 62° | 0.37 |
| 4 | H19-N1-N2-C3 91°; N1-N2-C3-C4 30°; N5-N6-C7-C8 92°; N6-C7-C8-C9 -60° | 0.67 |
| 5 | H19-N1-N2-C3 92°; N1-N2-C3-C4 30°; N5-N6-C7-C8 92°; N6-C7-C8-C9 -65° | 0.69 |